**Proton affinities, calculated (gas phase, 298.15 K, ±1.8 kJ/mol)**

CN=CCOC:

ion formed,atom,proton affinity (kJ/mol)
C[NH+]=CCOC,N,956.3

CN=CCl:

ion formed,atom,proton affinity (kJ/mol)
C[NH+]=CCl,N,868.0

CN=COC(C)=O:

ion formed,atom,proton affinity (kJ/mol)
C[NH+]=COC(C)=O,N,928.6